Calculated isomers (isolated molecules, 298.15 K)

C13H18S (±1 kJ/mol)

isomer                            relative enthalpy (kJ/mol)
C=C[C@@H](CC)C[C@H](C=C)c1cccs1   0.0
C=C[C@@H](CC)C[C@@H](C=C)c1cccs1  3.1

C5H5BrO (±0.7 kJ/mol)

isomer        relative enthalpy (kJ/mol)
C#CCO/C=C/Br  0.0
C#CCO/C=C\Br  0.1

C11H19N3O4S (±1.2 kJ/mol)

isomer                                           relative enthalpy (kJ/mol)
CC(C)(C)c1noc(S(=O)(=O)[C@@H]2C[C@@H](N)CCO2)n1  0.0
CC(C)(C)c1noc(S(=O)(=O)[C@@H]2C[C@H](N)CCO2)n1   2.5

C4H4N2O2 (±1.5 kJ/mol)

isomer                 relative enthalpy (kJ/mol)
O=C(O)c1ccn[nH]1       0.0
O=COc1c[nH]cn1         27.4
Nc1nc(C=O)co1          53.7
O=Cc1cc(O)n[nH]1       77.7
N#CN1C[C@@H]1C(=O)O    141.3
C#CC(=N)C[N+](=O)[O-]  485.1

C9H12ClF3N4O3 (±1.3 kJ/mol)

isomer                                             relative enthalpy (kJ/mol)
N#C[C@@H]1[C@@H](Cl)NCC[C@]1(OC(F)(F)F)C(=O)OCNN   0.0
N#C[C@@H]1[C@H](Cl)NCC[C@@]1(OC(F)(F)F)C(=O)OCNN   6.5
N#C[C@@H]1[C@@H](Cl)NCC[C@@]1(OC(F)(F)F)C(=O)OCNN  9.6
N#C[C@@H]1[C@H](Cl)NCC[C@]1(OC(F)(F)F)C(=O)OCNN    25.7

C12H20N2O2S2 (±3 kJ/mol)

isomer                                                      relative enthalpy (kJ/mol)
CS[C@@H]1CC[C@@]2(C)C[C@H](S(N)(=O)=O)[C@@H](C#N)[C@@H]2C1  0.0
O=C(N[C@@H]1CS[C@H]2OCSC[C@H]21)C1CCNCC1                    14.6
O=C(NC1CCC1)N[C@@H]1SCSC[C@H]2CCO[C@@H]21                   70.4
CCO[C@@H](N[C@@H]1CSCC[C@H]1SC)c1cnoc1                      195.2

C16H21N (±1.1 kJ/mol)

isomer                                  relative enthalpy (kJ/mol)
C=C[C@H](C[C@H](C=C)C1CC1)c1ccc(N)cc1   0.0
C=C[C@@H](C[C@H](C=C)C1CC1)c1ccc(N)cc1  3.7

C12H11NS (±3 kJ/mol)

isomer                     relative enthalpy (kJ/mol)
C=Cc1csc(Cc2ccccc2)n1      0.0
c1ccc(-c2nc(C3CC3)cs2)cc1  19.4